Calculated tautomeric equilibria (gas phase, 298.15 K, from a machine-learned potential, ±0.018 eV)

tautomer A	tautomer B	ΔH (A to B) (eV)	ΔG (A to B) (eV)
CC(=O)Nc1ccns1	C=C(O)Nc1ccns1	1.108	1.109
CC(=O)Nc1ccns1	C=C(O)N=C1CC=NS1	1.568	1.583
CC(=O)Nc1ccns1	C=C(O)N=c1cc[nH]s1	1.590	1.616
CC(=O)Nc1ccns1	CC(=O)N=c1cc[nH]s1	0.340	0.369